Bonds broken and formed (computed, gas phase, 298.15 K, bond dissociation enthalpies in kcal/mol, ±0.5 kcal/mol)

O=C(O)CC=NCCl + ClCl → O=C(O)CC=NC(Cl)Cl + Cl: ΔH -28.0 kcal/mol
  broken: C-H in O=C(O)CC=NCCl 85.1, Cl-Cl in ClCl 57.8
  formed: C-Cl in O=C(O)CC=NC(Cl)Cl 67.9, H-Cl in Cl 103.0